# Computed conformers of C=CCC(=O)/C=C(\O)C1CC1 (isolated molecules, atoms numbered as in the SMILES, hydrogens last, from a machine-learned potential, ±0.1 kcal/mol)

conformer  shape                                                                                                                      ΔE (kcal/mol)
1          C1-C2-C3-C4 119°; C2-C3-C4-O5 92°; C3-C4-C6-C7 178°; C6-C7-O8-H18 0°; C6-C7-C9-C10 146°; hydrogen bond O8-H···O5 1.62 Å    0.00
2          C1-C2-C3-C4 123°; C2-C3-C4-O5 75°; C3-C4-C6-C7 178°; C6-C7-O8-H18 0°; C6-C7-C9-C10 -147°; hydrogen bond O8-H···O5 1.61 Å   0.00
3          C1-C2-C3-C4 122°; C2-C3-C4-O5 68°; C3-C4-C6-C7 179°; C6-C7-O8-H18 0°; C6-C7-C9-C10 145°; hydrogen bond O8-H···O5 1.61 Å    0.03
4          C1-C2-C3-C4 126°; C2-C3-C4-O5 4°; C3-C4-C6-C7 180°; C6-C7-O8-H18 0°; C6-C7-C9-C10 -148°; hydrogen bond O8-H···O5 1.63 Å    0.23
5          C1-C2-C3-C4 118°; C2-C3-C4-O5 144°; C3-C4-C6-C7 -178°; C6-C7-O8-H18 0°; C6-C7-C9-C10 -33°; hydrogen bond O8-H···O5 1.60 Å  1.88